Proton affinities of CS(=O)(=O)CC(=O)c1cccc(C(N)=O)c1 (computed, isolated molecules, 298.15 K, from a machine-learned potential, ±3 kJ/mol)

ion formed: atom | proton affinity (kJ/mol)
- CS(=O)(=O)CC(=O)c1cccc(C(N)=[OH+])c1: O | 897.0
- CS(=O)(=O)CC(=[OH+])c1cccc(C(N)=O)c1: O | 853.3